Isomers (computed, gas phase, 298.15 K)

C11H17F3N2S (±1.1 kJ/mol):

isomer	enthalpy above the lowest of these (kJ/mol)
FC(F)(F)N1CC[C@H](/N=C\[C@@H]2CCCSC2)C1	21
FC(F)(F)N1CC[C@H](/N=C\[C@H]2CCCSC2)C1	18
FC(F)(F)N1CC[C@H](/N=C/[C@H]2CCCSC2)C1	5
FC(F)(F)N1CC[C@H](/N=C/[C@@H]2CCCSC2)C1	0

C14H15BO3S (±1.2 kJ/mol):

isomer	enthalpy above the lowest of these (kJ/mol)
OB(O)[C@H]1SCC[C@H]1Oc1cccc2ccccc12	3
OB(O)[C@H]1SCC[C@@H]1Oc1cccc2ccccc12	0

C7H11N3O3 (±1 kJ/mol):

isomer	enthalpy above the lowest of these (kJ/mol)
CC(=O)N[C@H]1C[C@H](C=O)N1C(N)=O	9
CC(=O)N[C@H]1C[C@@H](C=O)N1C(N)=O	0

C3H6OS (±1 kJ/mol):

isomer	enthalpy above the lowest of these (kJ/mol)
CO/C=C/S	50
OCCC=S	27
CS/C=C\O	0

C5H6N2OS (±1.7 kJ/mol):

isomer	enthalpy above the lowest of these (kJ/mol)
C=CCSc1nnco1	166
COc1cnnc(S)c1	151
C1Cc2nnsc2CO1	126
C=CCOc1cnsn1	118
N[C@H](C=O)c1cscn1	46
CC(=O)c1sncc1N	0

C11H14O2S (±3 kJ/mol):

isomer	enthalpy above the lowest of these (kJ/mol)
COCc1cccc(/C=C/[S@](C)=O)c1	219
C[S@](=O)c1cccc(/C=C\CCO)c1	174
CC/C=C/c1cccc(S(C)(=O)=O)c1	110
Cc1cccc(/C=C/CS(C)(=O)=O)c1	96
COC(=O)CCc1cccc(SC)c1	20
CCCOC(=O)c1cccc(SC)c1	10
CC(C)c1cccc(C(=O)OCS)c1	2
CC(C)COC(=O)c1cccc(S)c1	0

C8H13ClO (±1.9 kJ/mol):

isomer	enthalpy above the lowest of these (kJ/mol)
CO[C@H]1C=CCC[C@@H]1CCl	3
CO[C@H]1CCC=C[C@@H]1CCl	0

C14H13NO2S (±3 kJ/mol):

isomer	enthalpy above the lowest of these (kJ/mol)
S=C(Cc1ccncc1)OCOc1ccccc1	47
Nc1ccc(C(=O)/C=C\[C@H](O)c2cccs2)cc1	33
O=C(Cc1ccncc1)SCOc1ccccc1	16
N#Cc1ccc([C@H](O)[C@H](O)Cc2cccs2)cc1	0